Reaction thermochemistry (computed, gas phase, 298.15 K, ±0.5 to 1 kcal/mol):

reaction: ΔH (kcal/mol); Gibbs energy of reaction (kcal/mol); log10 K
O=CCC(CF)CC(F)(F)F + NO (hydroxylamine) → ON=CCC(CF)CC(F)(F)F + O (water): -12.5; -11.2; 8.2
O=CCC(CF)CC(F)(F)F + ClCl (chlorine) → O=CCC(Cl)(CF)CC(F)(F)F + Cl (hydrogen chloride): -26.9; -25.5; 18.7
O=CCC(CF)CC(F)(F)F + [H][H] (hydrogen) → OCCC(CF)CC(F)(F)F: -15.6; -6.8; 5.0
O=CCC(CF)CC(F)(F)F + OO (hydrogen peroxide) → O=C(O)CC(CF)CC(F)(F)F + O (water): -88.5; -86.9; 63.7
O=CCC(CF)CCCO + CO (methanol) → COC(O)CC(CF)CCCO: -8.2; 4.2; -3.1
O=CCC(CF)CCCO + CN (methylamine) → CN=CCC(CF)CCCO + O (water): -4.5; -2.9; 2.1
O=CCC(CF)CCCO + [H][H] (hydrogen) → OCCCC(CF)CCO: -13.9; -5.5; 4.0
O=CCC(CF)CCCO + NO (hydroxylamine) → OCCCC(CF)CC=NO + O (water): -10.7; -9.7; 7.1
O=CCC(CF)COc1ccccc1 + ClCl (chlorine) → O=CCC(CF)COc1cccc(Cl)c1 + Cl (hydrogen chloride): -29.3; -28.6; 21.0
O=CCC(CF)COc1ccccc1 + ClCl (chlorine) → O=CC(Cl)C(CF)COc1ccccc1 + Cl (hydrogen chloride): -26.6; -25.6; 18.8
O=CCC(CF)COc1ccccc1 + NO (hydroxylamine) → ON=CCC(CF)COc1ccccc1 + O (water): -11.6; -9.8; 7.2
O=CCC(CF)COc1ccccc1 + O[N+](=O)[O-] (nitric acid) → O=CCC(CF)COc1ccc([N+](=O)[O-])cc1 + O (water): -31.2; -29.1; 21.3
O=CCC(CO)Cc1ccc(F)cc1 + C (methane) → CCO (ethanol) + O=CCCCc1ccc(F)cc1: 4.7; 2.5; -1.8
O=CCC(CO)Cc1ccc(F)cc1 + [H][H] (hydrogen) → OCCC(CO)Cc1ccc(F)cc1: -17.2; -7.5; 5.5
O=CCC(CO)Cc1ccc(F)cc1 + NO (hydroxylamine) → OCC(CC=NO)Cc1ccc(F)cc1 + O (water): -12.3; -10.9; 8.0
O=CCC(CO)Cc1ccc(F)cc1 + ClCl (chlorine) → O=CCC(CO)Cc1ccc(F)cc1Cl + Cl (hydrogen chloride): -29.5; -28.6; 20.9
O=CCC(COC(F)(F)F)c1ccc(F)cc1 + ClCl (chlorine) → O=CC(Cl)C(COC(F)(F)F)c1ccc(F)cc1 + Cl (hydrogen chloride): -27.4; -26.8; 19.6
O=CCC(COC(F)(F)F)c1ccc(F)cc1 + OO (hydrogen peroxide) → O=C(O)CC(COC(F)(F)F)c1ccc(F)cc1 + O (water): -88.7; -87.3; 64.0
O=CCC(COC(F)(F)F)c1ccc(F)cc1 + O[N+](=O)[O-] (nitric acid) → O=CCC(COC(F)(F)F)c1ccc(F)cc1[N+](=O)[O-] + O (water): -26.1; -24.1; 17.7
O=CCC(COC(F)(F)F)c1ccc(F)cc1 + ClCl (chlorine) → O=CCC(COC(F)(F)F)c1ccc(F)c(Cl)c1 + Cl (hydrogen chloride): -26.6; -25.8; 18.9
O=CCC(Cc1ccccc1)CC1CC1 + O[N+](=O)[O-] (nitric acid) → O=CCC(Cc1ccccc1[N+](=O)[O-])CC1CC1 + O (water): -28.6; -26.4; 19.3
O=CCC(Cc1ccccc1)CC1CC1 + [H][H] (hydrogen) → OCCC(Cc1ccccc1)CC1CC1: -15.9; -6.6; 4.9
O=CCC(Cc1ccccc1)CC1CC1 + ClCl (chlorine) → O=CCC(Cc1ccccc1Cl)CC1CC1 + Cl (hydrogen chloride): -29.9; -29.1; 21.3
O=CCC(Cc1ccccc1)CC1CC1 + ClCl (chlorine) → O=CCC(Cc1ccccc1)C(Cl)C1CC1 + Cl (hydrogen chloride): -32.1; -30.8; 22.6
O=CCC(Cc1ccccc1)Cc1ccco1 + CN (methylamine) → CN=CCC(Cc1ccccc1)Cc1ccco1 + O (water): -4.5; -2.8; 2.1
O=CCC(Cc1ccccc1)Cc1ccco1 + ClCl (chlorine) → O=CCC(Cc1ccco1)C(Cl)c1ccccc1 + Cl (hydrogen chloride): -29.8; -28.8; 21.1
O=CCC(Cc1ccccc1)Cc1ccco1 + OO (hydrogen peroxide) → O=C(O)CC(Cc1ccccc1)Cc1ccco1 + O (water): -88.9; -87.3; 64.0
O=CCC(Cc1ccccc1)Cc1ccco1 + ClCl (chlorine) → O=CCC(Cc1ccccc1)C(Cl)c1ccco1 + Cl (hydrogen chloride): -28.9; -28.0; 20.5
O=CCC(Cl)CC(F)F + C#N (hydrogen cyanide) → N#CC(O)CC(Cl)CC(F)F: -12.7; -1.4; 1.1
O=CCC(Cl)CC(F)F + CO (methanol) → COC(O)CC(Cl)CC(F)F: -13.0; -0.2; 0.2
O=CCC(Cl)CC(F)F + C (methane) → C=O (formaldehyde) + CCC(Cl)CC(F)F: 8.7; 7.5; -5.5
O=CCC(Cl)CC(F)F + ClCl (chlorine) → O=CCC(Cl)CC(F)(F)Cl + Cl (hydrogen chloride): -27.5; -26.2; 19.2
O=CCC(Cl)CC=O + C (methane) → C=O (formaldehyde) + CCC(Cl)CC=O: 8.8; 7.6; -5.6
O=CCC(Cl)CC=O + ClCl (chlorine) → O=CCC(Cl)(Cl)CC=O + Cl (hydrogen chloride): -26.3; -24.8; 18.2
O=CCC(Cl)CC=O + CN (methylamine) → CN=CCC(Cl)CC=O + O (water): -5.7; -4.5; 3.3
O=CCC(Cl)CC=O + C#N (hydrogen cyanide) → N#CC(O)CC(Cl)CC=O: -13.4; -2.1; 1.5
O=CCC(F)CO + CO (methanol) → COC(O)CC(F)CO: -13.0; 0.7; -0.5
O=CCC(F)CO + [H][H] (hydrogen) → OCCC(F)CO: -17.8; -8.4; 6.2
O=CCC(F)CO → O=CCC(F)C=O + [H][H] (hydrogen): 21.2; 12.7; -9.3
O=CCC(F)CO + C (methane) → CCO (ethanol) + O=CCCF: 7.9; 5.3; -3.9
O=CCC(O)CCc1ccccc1 + O[N+](=O)[O-] (nitric acid) → O=CCC(O)CCc1ccccc1[N+](=O)[O-] + O (water): -26.2; -24.7; 18.1
O=CCC(O)CCc1ccccc1 → O=CCC(=O)CCc1ccccc1 + [H][H] (hydrogen): 17.8; 8.5; -6.2
O=CCC(O)CCc1ccccc1 + O (water) → OC(O)CC(O)CCc1ccccc1: -5.8; 5.6; -4.1
O=CCC(O)CCc1ccccc1 + ClCl (chlorine) → O=CCC(O)CCc1ccccc1Cl + Cl (hydrogen chloride): -30.5; -29.6; 21.7
O=CCC([SiH3])CCc1ccccc1 + C (methane) → CCCc1ccccc1 + O=CCC[SiH3]: 1.9; -1.8; 1.3
O=CCC([SiH3])CCc1ccccc1 + O[N+](=O)[O-] (nitric acid) → O=CCC([SiH3])CCc1cccc([N+](=O)[O-])c1 + O (water): -30.8; -28.8; 21.1
O=CCC([SiH3])CCc1ccccc1 + [H][H] (hydrogen) → OCCC([SiH3])CCc1ccccc1: -16.1; -7.1; 5.2
O=CCC([SiH3])CCc1ccccc1 + C#N (hydrogen cyanide) → N#CC(O)CC([SiH3])CCc1ccccc1: -12.4; -1.6; 1.2